## Conformers, computed (gas phase, atoms numbered as in the SMILES, hydrogens last, machine-learned potential, ±0.1 kcal/mol)

### OCC[C@@H]1CC[C@H]([C@H]2CO2)CC1

| conformer | shape | relative energy (kcal/mol) |
| --- | --- | --- |
| 1 | H13-O1-C2-C3 -179°; O1-C2-C3-C4 -58°; C2-C3-C4-C5 -59°; C6-C7-C8-C9 92°; C3 on C4 axial; C8 on C7 equatorial | 0.00 |
| 2 | H13-O1-C2-C3 64°; O1-C2-C3-C4 57°; C2-C3-C4-C5 -174°; C6-C7-C8-C9 94°; C3 on C4 equatorial; C8 on C7 axial | 0.08 |
| 3 | H13-O1-C2-C3 58°; O1-C2-C3-C4 -178°; C2-C3-C4-C5 -63°; C6-C7-C8-C9 93°; C3 on C4 axial; C8 on C7 equatorial | 0.38 |
| 4 | H13-O1-C2-C3 178°; O1-C2-C3-C4 57°; C2-C3-C4-C5 -177°; C6-C7-C8-C9 -142°; C3 on C4 axial; C8 on C7 equatorial | 0.50 |
| 5 | H13-O1-C2-C3 -64°; O1-C2-C3-C4 59°; C2-C3-C4-C5 -179°; C6-C7-C8-C9 -142°; C3 on C4 axial; C8 on C7 equatorial | 0.82 |

### OCC[C@@H]1CC[C@@H]([C@H]2CO2)CC1

| conformer | shape | relative energy (kcal/mol) |
| --- | --- | --- |
| 1 | H13-O1-C2-C3 -62°; O1-C2-C3-C4 61°; C2-C3-C4-C5 -177°; C6-C7-C8-C9 -18°; C3 on C4 equatorial; C8 on C7 equatorial | 0.00 |
| 2 | H13-O1-C2-C3 -175°; O1-C2-C3-C4 -78°; C2-C3-C4-C5 -172°; C6-C7-C8-C9 -143°; C3 on C4 equatorial; C8 on C7 equatorial | 0.04 |
| 3 | H13-O1-C2-C3 -63°; O1-C2-C3-C4 -76°; C2-C3-C4-C5 -173°; C6-C7-C8-C9 -143°; C3 on C4 equatorial; C8 on C7 equatorial | 0.10 |
| 4 | H13-O1-C2-C3 58°; O1-C2-C3-C4 -178°; C2-C3-C4-C5 -65°; C6-C7-C8-C9 -18°; C3 on C4 equatorial; C8 on C7 equatorial | 0.19 |
| 5 | H13-O1-C2-C3 176°; O1-C2-C3-C4 174°; C2-C3-C4-C5 -174°; C6-C7-C8-C9 -18°; C3 on C4 equatorial; C8 on C7 equatorial | 0.21 |

### OCC[C@@H]1CC[C@H](Cc2ccccc2)CC1

| conformer | shape | relative energy (kcal/mol) |
| --- | --- | --- |
| 1 | H17-O1-C2-C3 62°; O1-C2-C3-C4 -61°; C2-C3-C4-C5 -59°; C6-C7-C8-C9 173°; C7-C8-C9-C10 -74°; C3 on C4 equatorial; C8 on C7 axial | 0.00 |
| 2 | H17-O1-C2-C3 -176°; O1-C2-C3-C4 -174°; C2-C3-C4-C5 -64°; C6-C7-C8-C9 63°; C7-C8-C9-C10 -104°; C3 on C4 equatorial; C8 on C7 axial | 0.21 |
| 3 | H17-O1-C2-C3 -178°; O1-C2-C3-C4 -173°; C2-C3-C4-C5 -62°; C6-C7-C8-C9 177°; C7-C8-C9-C10 106°; C3 on C4 equatorial; C8 on C7 axial | 0.23 |
| 4 | H17-O1-C2-C3 -61°; O1-C2-C3-C4 -174°; C2-C3-C4-C5 -65°; C6-C7-C8-C9 63°; C7-C8-C9-C10 -104°; C3 on C4 equatorial; C8 on C7 axial | 0.32 |
| 5 | H17-O1-C2-C3 -62°; O1-C2-C3-C4 -173°; C2-C3-C4-C5 -63°; C6-C7-C8-C9 174°; C7-C8-C9-C10 -74°; C3 on C4 equatorial; C8 on C7 axial | 0.33 |

### OCC[C@@H]1CC[C@@H](Cc2ccccc2)CC1

| conformer | shape | relative energy (kcal/mol) |
| --- | --- | --- |
| 1 | H17-O1-C2-C3 64°; O1-C2-C3-C4 -61°; C2-C3-C4-C5 -59°; C6-C7-C8-C9 -173°; C7-C8-C9-C10 -105°; C3 on C4 equatorial; C8 on C7 equatorial | 0.00 |
| 2 | H17-O1-C2-C3 -176°; O1-C2-C3-C4 -174°; C2-C3-C4-C5 -64°; C6-C7-C8-C9 -173°; C7-C8-C9-C10 -105°; C3 on C4 equatorial; C8 on C7 equatorial | 0.25 |
| 3 | H17-O1-C2-C3 -61°; O1-C2-C3-C4 -172°; C2-C3-C4-C5 -63°; C6-C7-C8-C9 -173°; C7-C8-C9-C10 74°; C3 on C4 equatorial; C8 on C7 equatorial | 0.34 |
| 4 | H17-O1-C2-C3 59°; O1-C2-C3-C4 179°; C2-C3-C4-C5 65°; C6-C7-C8-C9 -60°; C7-C8-C9-C10 105°; C3 on C4 equatorial; C8 on C7 equatorial | 1.21 |
| 5 | H17-O1-C2-C3 -58°; O1-C2-C3-C4 -70°; C2-C3-C4-C5 66°; C6-C7-C8-C9 -175°; C7-C8-C9-C10 -105°; C3 on C4 equatorial; C8 on C7 equatorial | 1.64 |

### OCC[C@@H]1CC[C@H](Oc2ccccc2)CC1

| conformer | shape | relative energy (kcal/mol) |
| --- | --- | --- |
| 1 | H17-O1-C2-C3 64°; O1-C2-C3-C4 57°; C2-C3-C4-C5 -175°; C6-C7-O8-C9 76°; C7-O8-C9-C10 -177°; C3 on C4 equatorial; O8 on C7 axial | 0.00 |
| 2 | H17-O1-C2-C3 -58°; O1-C2-C3-C4 -174°; C2-C3-C4-C5 -65°; C6-C7-O8-C9 168°; C7-O8-C9-C10 -11°; C3 on C4 equatorial; O8 on C7 axial | 0.55 |
| 3 | H17-O1-C2-C3 57°; O1-C2-C3-C4 -87°; C2-C3-C4-C5 178°; C6-C7-O8-C9 165°; C7-O8-C9-C10 174°; C3 on C4 equatorial; O8 on C7 axial | 1.44 |
| 4 | H17-O1-C2-C3 -179°; O1-C2-C3-C4 79°; C2-C3-C4-C5 69°; C6-C7-O8-C9 163°; C7-O8-C9-C10 -5°; C3 on C4 equatorial; O8 on C7 axial | 1.88 |
| 5 | H17-O1-C2-C3 179°; O1-C2-C3-C4 64°; C2-C3-C4-C5 -165°; C6-C7-O8-C9 76°; C7-O8-C9-C10 0° | 5.22 |

### OCC[C@@H]1CC[C@@H](Oc2ccccc2)CC1

| conformer | shape | relative energy (kcal/mol) |
| --- | --- | --- |
| 1 | H17-O1-C2-C3 65°; O1-C2-C3-C4 56°; C2-C3-C4-C5 -174°; C6-C7-O8-C9 -160°; C7-O8-C9-C10 1°; C3 on C4 equatorial; O8 on C7 equatorial | 0.00 |
| 2 | H17-O1-C2-C3 -66°; O1-C2-C3-C4 62°; C2-C3-C4-C5 -176°; C6-C7-O8-C9 -161°; C7-O8-C9-C10 2°; C3 on C4 equatorial; O8 on C7 equatorial | 0.25 |
| 3 | H17-O1-C2-C3 177°; O1-C2-C3-C4 174°; C2-C3-C4-C5 -172°; C6-C7-O8-C9 -160°; C7-O8-C9-C10 180°; C3 on C4 equatorial; O8 on C7 equatorial | 0.38 |
| 4 | H17-O1-C2-C3 60°; O1-C2-C3-C4 -179°; C2-C3-C4-C5 -64°; C6-C7-O8-C9 -161°; C7-O8-C9-C10 3°; C3 on C4 equatorial; O8 on C7 equatorial | 0.40 |
| 5 | H17-O1-C2-C3 63°; O1-C2-C3-C4 172°; C2-C3-C4-C5 -172°; C6-C7-O8-C9 -161°; C7-O8-C9-C10 -179°; C3 on C4 equatorial; O8 on C7 equatorial | 0.54 |